**Conformers (calculated, gas phase, atoms numbered as in the SMILES, hydrogens last, machine-learned potential, ±0.1 kcal/mol)**

COCC(=O)O/N=C/[Si](C)(C)C

conformer,shape,relative energy (kcal/mol)
1,C1-O2-C3-C4 -74°; O2-C3-C4-O5 3°; C3-C4-O6-N7 -176°; C4-O6-N7-C8 -171°; N7-C8-Si9-C10 7°,0.00
2,C1-O2-C3-C4 76°; O2-C3-C4-O5 -2°; C3-C4-O6-N7 0°; C4-O6-N7-C8 -179°; N7-C8-Si9-C10 180°,0.37
3,C1-O2-C3-C4 74°; O2-C3-C4-O5 -3°; C3-C4-O6-N7 179°; C4-O6-N7-C8 177°; N7-C8-Si9-C10 62°,0.64
4,C1-O2-C3-C4 -72°; O2-C3-C4-O5 163°; C3-C4-O6-N7 -179°; C4-O6-N7-C8 -179°; N7-C8-Si9-C10 9°,0.76
5,C1-O2-C3-C4 -65°; O2-C3-C4-O5 116°; C3-C4-O6-N7 -13°; C4-O6-N7-C8 172°; N7-C8-Si9-C10 5°,1.53

COC/C=N/OC(=O)CB(O)O

conformer,shape,relative energy (kcal/mol)
1,C1-O2-C3-C4 -73°; O2-C3-C4-N5 122°; C4-N5-O6-C7 177°; N5-O6-C7-O8 -1°; O6-C7-C9-B10 152°; hydrogen bond O11-H···O8 1.92 Å,0.00
2,C1-O2-C3-C4 -72°; O2-C3-C4-N5 124°; C4-N5-O6-C7 -174°; N5-O6-C7-O8 2°; O6-C7-C9-B10 -145°; hydrogen bond O12-H···O8 1.95 Å,0.06
3,C1-O2-C3-C4 -83°; O2-C3-C4-N5 -18°; C4-N5-O6-C7 176°; N5-O6-C7-O8 170°; O6-C7-C9-B10 80°; hydrogen bond O11-H···N5 2.21 Å,4.61
4,C1-O2-C3-C4 81°; O2-C3-C4-N5 129°; C4-N5-O6-C7 -178°; N5-O6-C7-O8 1°; O6-C7-C9-B10 146°; hydrogen bond O11-H···O8 1.95 Å,4.83
5,C1-O2-C3-C4 180°; O2-C3-C4-N5 -130°; C4-N5-O6-C7 176°; N5-O6-C7-O8 0°; O6-C7-C9-B10 86°,7.62

COC/C=N\OC(=O)CB(O)O

conformer,shape,relative energy (kcal/mol)
1,C1-O2-C3-C4 179°; O2-C3-C4-N5 -179°; C4-N5-O6-C7 180°; N5-O6-C7-O8 -179°; O6-C7-C9-B10 179°; hydrogen bond O11-H···O8 1.89 Å,0.00
2,C1-O2-C3-C4 -180°; O2-C3-C4-N5 176°; C4-N5-O6-C7 -159°; N5-O6-C7-O8 2°; O6-C7-C9-B10 -85°,5.06
3,C1-O2-C3-C4 75°; O2-C3-C4-N5 -169°; C4-N5-O6-C7 172°; N5-O6-C7-O8 0°; O6-C7-C9-B10 91°,8.08
4,C1-O2-C3-C4 -76°; O2-C3-C4-N5 174°; C4-N5-O6-C7 -177°; N5-O6-C7-O8 4°; O6-C7-C9-B10 90°,8.12

COC/C=N/OC(=O)CC(N)=O

conformer,shape,relative energy (kcal/mol)
1,C1-O2-C3-C4 73°; O2-C3-C4-N5 -122°; C4-N5-O6-C7 -177°; N5-O6-C7-O8 0°; O6-C7-C9-C10 141°; hydrogen bond N11-H···O8 2.02 Å,0.00
2,C1-O2-C3-C4 178°; O2-C3-C4-N5 130°; C4-N5-O6-C7 180°; N5-O6-C7-O8 1°; O6-C7-C9-C10 -142°; hydrogen bond N11-H···O8 2.02 Å,0.19
3,C1-O2-C3-C4 178°; O2-C3-C4-N5 135°; C4-N5-O6-C7 -177°; N5-O6-C7-O8 0°; O6-C7-C9-C10 149°; hydrogen bond N11-H···O8 1.99 Å,0.29
4,C1-O2-C3-C4 -73°; O2-C3-C4-N5 124°; C4-N5-O6-C7 -179°; N5-O6-C7-O8 -179°; O6-C7-C9-C10 178°; hydrogen bond N11-H···O8 1.94 Å,0.77
5,C1-O2-C3-C4 178°; O2-C3-C4-N5 130°; C4-N5-O6-C7 180°; N5-O6-C7-O8 -179°; O6-C7-C9-C10 177°; hydrogen bond N11-H···O8 1.94 Å,0.89

COC/C=N/OC(=O)CCCl

conformer,shape,relative energy (kcal/mol)
1,C1-O2-C3-C4 -74°; O2-C3-C4-N5 123°; C4-N5-O6-C7 176°; N5-O6-C7-O8 -1°; O6-C7-C9-C10 -179°,0.00
2,C1-O2-C3-C4 -75°; O2-C3-C4-N5 118°; C4-N5-O6-C7 166°; N5-O6-C7-O8 -7°; O6-C7-C9-C10 173°,0.08
3,C1-O2-C3-C4 74°; O2-C3-C4-N5 -124°; C4-N5-O6-C7 -175°; N5-O6-C7-O8 2°; O6-C7-C9-C10 -150°,0.17
4,C1-O2-C3-C4 -178°; O2-C3-C4-N5 -127°; C4-N5-O6-C7 -177°; N5-O6-C7-O8 -180°; O6-C7-C9-C10 179°,0.18
5,C1-O2-C3-C4 -178°; O2-C3-C4-N5 -130°; C4-N5-O6-C7 176°; N5-O6-C7-O8 -3°; O6-C7-C9-C10 175°,0.29

COC/C=N\OC(=O)CCCl

conformer,shape,relative energy (kcal/mol)
1,C1-O2-C3-C4 180°; O2-C3-C4-N5 -179°; C4-N5-O6-C7 177°; N5-O6-C7-O8 -2°; O6-C7-C9-C10 174°,0.00
2,C1-O2-C3-C4 -77°; O2-C3-C4-N5 173°; C4-N5-O6-C7 -179°; N5-O6-C7-O8 -180°; O6-C7-C9-C10 180°,0.12
3,C1-O2-C3-C4 76°; O2-C3-C4-N5 -173°; C4-N5-O6-C7 178°; N5-O6-C7-O8 176°; O6-C7-C9-C10 -170°,0.89
4,C1-O2-C3-C4 179°; O2-C3-C4-N5 179°; C4-N5-O6-C7 -179°; N5-O6-C7-O8 1°; O6-C7-C9-C10 77°,1.32
5,C1-O2-C3-C4 74°; O2-C3-C4-N5 -117°; C4-N5-O6-C7 167°; N5-O6-C7-O8 -1°; O6-C7-C9-C10 45°,2.09